# Computed bond strengths (gas phase, 298.15 K, some bonds left out, ±1.9 kJ/mol)

## C1NCc2nnoc2N1

bond	radicals formed	bond dissociation enthalpy (kJ/mol)
N-H	C1[N]c2onnc2CN1 + [H]	361.0
C-H	[CH]1NCc2nnoc2N1 + [H]	384.8
N-H	C1[N]Cc2nnoc2N1 + [H]	416.4

## C1Nc2[nH]nnc21

bond	radicals formed	bond dissociation enthalpy (kJ/mol)
N-H	C1[N]c2[nH]nnc21 + [H]	357.0
N-H	C1NC2=C1N=N[N]2 + [H]	373.0
C-H	[CH]1Nc2[nH]nnc21 + [H]	406.5

## C1Nc2nnsc2N1

bond	radicals formed	bond dissociation enthalpy (kJ/mol)
N-H	C1[N]c2snnc2N1 + [H]	289.0
N-H	C1[N]c2nnsc2N1 + [H]	309.9
C-H	[CH]1Nc2nnsc2N1 + [H]	355.6

## C1Nc2snnc2C2CCC2S1

bond	radicals formed	bond dissociation enthalpy (kJ/mol)
N-H	C1[N]c2snnc2C2CCC2S1 + [H]	355.6
C-H	C1Nc2snnc2[C]2CCC2S1 + [H]	364.7
C-H	[CH]1Nc2snnc2C2CCC2S1 + [H]	368.1
C-H	C1Nc2snnc2C2CC[C]2S1 + [H]	385.0
C-H	[CH]1CC2c3nnsc3NCSC12 + [H]	411.7
C-H	[CH]1CC2SCNc3snnc3C12 + [H]	424.0

## C1OC2CCC2CS1

bond	radicals formed	bond dissociation enthalpy (kJ/mol)
C-H	[CH]1SCOC2CCC12 + [H]	382.4
C-H	[CH]1OC2CCC2CS1 + [H]	388.4
C-H	C1O[C]2CCC2CS1 + [H]	407.6
C-H	C1OC2CC[C]2CS1 + [H]	409.0
C-H	[CH]1CC2OCSCC12 + [H]	425.2
C-H	[CH]1CC2CSCOC12 + [H]	427.4

## C1OC2CCC2O1

bond	radicals formed	bond dissociation enthalpy (kJ/mol)
C-H	[CH]1OC2CCC2O1 + [H]	392.6
C-H	[CH]1CC2OCOC12 + [H]	417.9
C-H	C1O[C]2CCC2O1 + [H]	420.4